Electron affinities of radicals, calculated (isolated molecules, 298.15 K, ±0.5 kcal/mol):

{"radical": "[C]#CC(C)CC(C)(C)C", "anion": "[C-]#CC(C)CC(C)(C)C", "electron_affinity_kcal_per_mol": 69.0}
{"radical": "[NH]C(=O)C1CCOCC1", "anion": "[NH-]C(=O)C1CCOCC1", "electron_affinity_kcal_per_mol": 69.5}
{"radical": "NC(=O)[C]1CCOCC1", "anion": "NC(=O)[C-]1CCOCC1", "electron_affinity_kcal_per_mol": 34.3}
{"radical": "C=C[CH]C(=O)CCO", "anion": "C=C[CH-]C(=O)CCO", "electron_affinity_kcal_per_mol": 45.5}
{"radical": "C=CCC(=O)[CH]CO", "anion": "C=CCC(=O)[CH-]CO", "electron_affinity_kcal_per_mol": 52.6}
{"radical": "C=CCC(=O)CC[O]", "anion": "C=CCC(=O)CC[O-]", "electron_affinity_kcal_per_mol": 56.3}